# Computed conformers of O=CCNC(=O)C[SiH3] (gas phase, atoms numbered as in the SMILES, hydrogens last, machine-learned potential, ±0.4 kJ/mol)

| conformer | shape | relative energy (kJ/mol) |
| --- | --- | --- |
| 1 | O1-C2-C3-N4 0°; C2-C3-N4-C5 179°; C3-N4-C5-O6 -1°; N4-C5-C7-Si8 -110° | 0.0 |
| 2 | O1-C2-C3-N4 0°; C2-C3-N4-C5 -177°; C3-N4-C5-O6 -1°; N4-C5-C7-Si8 174° | 1.9 |
| 3 | O1-C2-C3-N4 147°; C2-C3-N4-C5 83°; C3-N4-C5-O6 1°; N4-C5-C7-Si8 -114° | 10.1 |